Geometry, calculated (isolated molecules, Å, at the energy minimum)

17
C8H6N2O
C -1.2721 -1.4513 0.9526
H -0.8809 -1.9559 1.8365
C 0.3686 1.9539 1.6815
O -1.0037 0.4801 2.7880
C -1.3485 -2.4093 -0.1448
H -2.2813 -1.1321 1.2140
H 2.1820 1.6341 -2.7281
C 1.0543 0.9544 -1.0767
H 0.0587 -0.9169 -1.2660
C -0.3971 0.6983 1.7581
N 0.9460 2.9567 1.6897
C 1.5525 0.8590 -2.3182
C 0.2084 -0.1035 -0.5624
H 1.2874 1.8193 -0.4778
H 1.3363 0.0034 -2.9443
C -0.4191 -0.2409 0.6293
N -1.3916 -3.1493 -1.0314

Structure: C=C/C=C(/CC#N)C(=O)C#N

17
C8H6N2O
H -0.5120 -1.1701 -1.1660
O -2.7545 0.4215 1.5052
C 1.4660 -0.4290 -0.7256
H 0.8118 0.4623 2.0559
C 0.0445 -0.5342 -0.4859
C -0.6287 0.0894 0.5044
H -0.7355 1.2771 2.2680
C -2.0785 -0.0963 0.6436
H 2.0545 0.2260 -0.0972
H 3.1209 -1.0344 -1.8927
H 1.4882 -1.7652 -2.3611
C 0.0139 0.9896 1.5326
C -2.7291 -0.9844 -0.3433
C 0.5786 2.2010 0.9364
N 1.0443 3.1405 0.4502
N -3.2439 -1.6800 -1.1110
C 2.0595 -1.1137 -1.7136

Structure: C=C/C=C(\CC#N)C(=O)C#N

28
C11H15NO
C -2.6494 -0.8321 2.5545
H -3.6912 -0.9433 2.2948
H 1.0122 -0.1728 -3.2404
H -2.1294 0.1133 0.7596
N 3.6786 -0.6518 0.2644
H 2.0604 0.4435 2.7373
H 2.1814 1.7783 1.5852
H -0.8202 -1.6410 -0.3473
O 0.2369 2.2267 -0.2707
C -1.3170 0.5144 -2.0288
H -2.1781 0.2796 -1.4023
C 1.9536 0.7161 1.6889
H -1.4273 -0.0340 -2.9643
C 2.9348 -0.0414 0.9054
C -0.0021 -1.3734 -1.0148
C 0.5416 0.4610 1.2211
C -0.3742 -0.0811 2.0352
H 1.1758 1.4649 -2.5830
C -1.7799 -0.2574 1.7154
H 0.9358 -1.6765 -0.5494
C 1.1553 0.4071 -2.3286
H -0.0647 -0.3897 3.0288
H -1.3248 1.5809 -2.2443
H 2.1165 0.1282 -1.8971
H -2.3319 -1.2014 3.5205
C -0.0006 0.1120 -1.3608
H -0.1180 -1.9489 -1.9334
C 0.2259 1.0191 -0.1460

Structure: C=C/C=C(/CC#N)C(=O)C(C)(C)C

21
C9H9NO2
C 1.7750 0.6686 -0.2380
C -0.3095 0.9030 1.8575
H 1.3503 -1.3482 -1.8467
H 2.3056 0.4445 0.6870
O 0.6709 0.5487 2.4746
N 1.1426 3.2115 -0.2081
H -2.2980 1.5290 2.2721
C -1.2881 1.9303 2.3227
H -1.0388 2.2435 3.3310
C 0.4674 -1.1837 -1.2352
H -1.2391 2.7838 1.6443
C -0.6257 0.1945 0.5296
C 1.4596 2.0997 -0.2368
C -0.5032 -3.0910 -2.3765
H -1.3008 -3.7983 -2.5460
H 2.4352 0.4558 -1.0765
O -1.7843 -0.0854 0.2977
H -1.5107 -2.0274 -0.8638
C 0.5167 -0.1659 -0.3518
C -0.6128 -2.1255 -1.4535
H 0.3876 -3.1874 -2.9837

Structure: C=C/C=C(/CC#N)C(=O)C(C)=O